**Deprotonation enthalpies (computed, isolated molecules, 298.15 K, ±2 kJ/mol)**

CC(C)(C)CNC(=O)C(N)c1ccccc1:

ion formed: atom | deprotonation enthalpy (kJ/mol)
- CC(C)(C)C[N-]C(=O)C(N)c1ccccc1: N | 1478
- CC(C)(C)CNC(=O)[C-](N)c1ccccc1: C | 1512
- CC(C)(C)CNC(=O)C([NH-])c1ccccc1: N | 1561

CC(=O)c1cc(Cl)n[nH]1:

- CC(=O)c1cc(Cl)n[n-]1: N | 1396
- [CH2-]C(=O)c1cc(Cl)n[nH]1: C | 1461

CC(Oc1ccccc1)OS(C)(=O)=O:

- [CH2-]S(=O)(=O)OC(C)Oc1ccccc1: C | 1486

CN(CBr)C(=O)CB(O)O:

- CN(CBr)C(=O)[CH-]B(O)O: C | 1429
- CN(CBr)C(=O)CB([O-])O: O | 1457

O=C(OCC(F)(F)F)C(O)[N+](=O)[O-]:

- O=C(OCC(F)(F)F)[C-](O)[N+](=O)[O-]: C | 1377

CCCC(=O)CO:

- CC[CH-]C(=O)CO: C | 1498
- CCCC(=O)[CH-]O: C | 1511
- CCCC(=O)C[O-]: O | 1541

C#Cc1cccc(C=CCCC)c1:

- [C-]#Cc1cccc(C=CCCC)c1: C | 1550

CC(C)CS(=O)(=O)NCCO:

- CC(C)CS(=O)(=O)[N-]CCO: N | 1420
- CC(C)[CH-]S(=O)(=O)NCCO: C | 1511

N#CC1CCC(C(=O)O)CC1:

- N#CC1CCC(C(=O)[O-])CC1: O | 1406
- N#CC1CC[C-](C(=O)O)CC1: C | 1502
- N#C[C-]1CCC(C(=O)O)CC1: C | 1549

CS(=O)(=O)C1CCCC1(S)NS(=O)(=O)c1nc(O)c2ncsc2n1:

- CS(=O)(=O)C1CCCC1(S)NS(=O)(=O)c1nc([O-])c2ncsc2n1: O | 1301
- CS(=O)(=O)C1CCCC1([S-])NS(=O)(=O)c1nc(O)c2ncsc2n1: S | 1347
- CS(=O)(=O)C1CCCC1(S)[N-]S(=O)(=O)c1nc(O)c2ncsc2n1: N | 1366
- CS(=O)(=O)[C-]1CCCC1(S)NS(=O)(=O)c1nc(O)c2ncsc2n1: C | 1410
- [CH2-]S(=O)(=O)C1CCCC1(S)NS(=O)(=O)c1nc(O)c2ncsc2n1: C | 1421